Isomers, calculated (isolated molecules, 298.15 K)

C6H7NO2 (±0.4 kcal/mol):

{"isomer": "COc1cccc(O)n1", "delta_h_relative_to_the_lowest_isomer_listed_kcal_per_mol": 0.0}
{"isomer": "N#CCCC(=C=O)CO", "delta_h_relative_to_the_lowest_isomer_listed_kcal_per_mol": 31.2}
{"isomer": "O[C@@H]1CN1c1ccco1", "delta_h_relative_to_the_lowest_isomer_listed_kcal_per_mol": 49.3}
{"isomer": "C#CN1C[C@@H]1C(=O)OC", "delta_h_relative_to_the_lowest_isomer_listed_kcal_per_mol": 75.5}

C7H8FN5OS (±0.2 kcal/mol):

{"isomer": "CSC[C@@H](C#Cn1nnnc1F)/C=N\\O", "delta_h_relative_to_the_lowest_isomer_listed_kcal_per_mol": 0.0}
{"isomer": "CSC[C@@H](C#Cn1nnnc1F)/C=N/O", "delta_h_relative_to_the_lowest_isomer_listed_kcal_per_mol": 0.3}

C13H15NO2 (±0.7 kcal/mol):

{"isomer": "COc1cc(CN)c(Cc2ccccc2)o1", "delta_h_relative_to_the_lowest_isomer_listed_kcal_per_mol": 0.0}
{"isomer": "CC(=O)Oc1cc(C2CC2)cc(C2CC2)n1", "delta_h_relative_to_the_lowest_isomer_listed_kcal_per_mol": 1.0}
{"isomer": "COc1cc(N(C)C)oc1-c1ccccc1", "delta_h_relative_to_the_lowest_isomer_listed_kcal_per_mol": 7.3}
{"isomer": "COc1ccc(-c2cc(C(C)C)on2)cc1", "delta_h_relative_to_the_lowest_isomer_listed_kcal_per_mol": 8.2}
{"isomer": "CC(C)(C)c1cc(Oc2ccccc2)no1", "delta_h_relative_to_the_lowest_isomer_listed_kcal_per_mol": 9.7}
{"isomer": "CC(C)(C)c1cc(Oc2ccccc2)on1", "delta_h_relative_to_the_lowest_isomer_listed_kcal_per_mol": 10.0}

C8H8F3N (±0.5 kcal/mol):

{"isomer": "NCc1cccc(C(F)(F)F)c1", "delta_h_relative_to_the_lowest_isomer_listed_kcal_per_mol": 0.0}
{"isomer": "CCc1cncc(C(F)(F)F)c1", "delta_h_relative_to_the_lowest_isomer_listed_kcal_per_mol": 1.0}
{"isomer": "CCc1ccncc1C(F)(F)F", "delta_h_relative_to_the_lowest_isomer_listed_kcal_per_mol": 1.1}
{"isomer": "NCc1ccccc1C(F)(F)F", "delta_h_relative_to_the_lowest_isomer_listed_kcal_per_mol": 1.1}
{"isomer": "CCc1cnccc1C(F)(F)F", "delta_h_relative_to_the_lowest_isomer_listed_kcal_per_mol": 1.9}

C14H20O3 (±0.3 kcal/mol):

{"isomer": "COc1ccc(C[C@@H](O)[C@H](O)C2CCC2)cc1", "delta_h_relative_to_the_lowest_isomer_listed_kcal_per_mol": 0.0}
{"isomer": "COc1ccc(C[C@@H](O)[C@@H](O)C2CCC2)cc1", "delta_h_relative_to_the_lowest_isomer_listed_kcal_per_mol": 1.0}

C4H7ClO3S (±0.19 kcal/mol):

{"isomer": "C[S@@](=O)C[C@H](Cl)C(=O)O", "delta_h_relative_to_the_lowest_isomer_listed_kcal_per_mol": 0.0}
{"isomer": "C[S@@](=O)C[C@@H](Cl)C(=O)O", "delta_h_relative_to_the_lowest_isomer_listed_kcal_per_mol": 0.1}

C6H9ClO2 (±0.19 kcal/mol):

{"isomer": "C=C[C@@H](OC)O/C=C\\Cl", "delta_h_relative_to_the_lowest_isomer_listed_kcal_per_mol": 0.0}
{"isomer": "C=C[C@@H](OC)O/C=C/Cl", "delta_h_relative_to_the_lowest_isomer_listed_kcal_per_mol": 1.4}

C9H19Cl (±0.5 kcal/mol):

{"isomer": "CC(C)CC[C@@H](Cl)C(C)C", "delta_h_relative_to_the_lowest_isomer_listed_kcal_per_mol": 0.0}
{"isomer": "CC(C)(C)CCCCCCl", "delta_h_relative_to_the_lowest_isomer_listed_kcal_per_mol": 2.3}